# Geometry and vibrations, computed (gas phase, Å, at the energy minimum)

## C[C@@H]1CCCC[C@@H]1F, C7H13F

Vibrational wavenumbers, cm⁻¹: 138, 177, 226, 260, 309, 358, 378, 412, 480, 567, 602, 782, 820, 855, 870, 925, 948, 1002, 1005, 1037, 1066, 1092, 1102, 1112, 1182, 1187, 1247, 1275, 1286, 1334, 1346, 1366, 1380, 1381, 1394, 1396, 1416, 1429, 1489, 1495, 1495, 1508, 1517, 1520, 3020, 3022, 3029, 3038, 3045, 3047, 3052, 3075, 3082, 3088, 3101, 3118, 3134
Zero-point energy: 503 kJ/mol
Entropy at 298.15 K (vibrations below 60 cm^-1 counted as 60): 356.4 J/(mol K)
Rotational constants (GHz): 2.742, 1.924, 1.396

21
C[C@@H]1CCCC[C@@H]1F C7H13F
C -1.285 -1.112 1.114
C -1.101 -0.441 -0.242
C 0.084 -1.017 -1.027
C 1.429 -0.648 -0.406
C 1.566 0.866 -0.279
C 0.401 1.457 0.513
C -0.911 1.064 -0.129
F -1.964 1.612 0.608
H -2.147 -0.699 1.633
H -0.416 -0.988 1.759
H -1.444 -2.182 0.979
H -2.012 -0.607 -0.822
H 0.055 -0.632 -2.051
H -0.023 -2.101 -1.096
H 1.522 -1.105 0.581
H 2.239 -1.051 -1.015
H 1.582 1.309 -1.280
H 2.511 1.129 0.196
H 0.421 1.094 1.541
H 0.466 2.545 0.551
H -0.974 1.507 -1.127

## C[C@@H]1CCCC[C@H]1F, C7H13F

Vibrational wavenumbers, cm⁻¹: 122, 185, 221, 262, 327, 350, 358, 433, 445, 515, 557, 790, 843, 860, 884, 924, 949, 993, 1008, 1062, 1075, 1086, 1121, 1137, 1188, 1192, 1250, 1280, 1281, 1327, 1343, 1347, 1373, 1384, 1388, 1400, 1415, 1424, 1490, 1494, 1498, 1504, 1510, 1513, 3008, 3013, 3024, 3026, 3029, 3034, 3041, 3073, 3081, 3087, 3097, 3104, 3131
Zero-point energy: 502 kJ/mol
Entropy at 298.15 K (vibrations below 60 cm^-1 counted as 60): 358.6 J/(mol K)
Rotational constants (GHz): 2.718, 1.924, 1.222

21
C[C@@H]1CCCC[C@H]1F C7H13F
C 1.442 0.468 -1.889
C 0.571 -0.179 -0.822
C -0.874 0.316 -0.899
C -1.752 -0.311 0.177
C -1.178 -0.039 1.563
C 0.262 -0.534 1.656
C 1.110 0.088 0.570
F 2.407 -0.424 0.668
H 2.464 0.102 -1.839
H 1.049 0.261 -2.884
H 1.462 1.552 -1.756
H 0.574 -1.265 -0.964
H -0.879 1.405 -0.782
H -1.271 0.107 -1.894
H -1.806 -1.391 0.014
H -2.770 0.074 0.105
H -1.208 1.037 1.758
H -1.784 -0.516 2.333
H 0.697 -0.304 2.629
H 0.290 -1.619 1.531
H 1.194 1.169 0.725

## C[C@@H]1CCCC[C@@H]1N(C)C, C9H19N

Vibrational wavenumbers, cm⁻¹: 73, 118, 164, 193, 211, 243, 259, 303, 314, 356, 384, 392, 440, 472, 496, 563, 608, 775, 821, 847, 878, 905, 928, 965, 998, 1012, 1038, 1066, 1076, 1081, 1104, 1119, 1125, 1160, 1188, 1197, 1212, 1270, 1277, 1289, 1303, 1337, 1351, 1363, 1376, 1377, 1391, 1400, 1415, 1421, 1441, 1473, 1485, 1489, 1492, 1499, 1503, 1506, 1510, 1514, 1520, 1527, 2861, 2927, 2934, 3015, 3017, 3033, 3039, 3042, 3046, 3066, 3074, 3081, 3088, 3092, 3102, 3113, 3129, 3138, 3144
Zero-point energy: 715 kJ/mol
Entropy at 298.15 K (vibrations below 60 cm^-1 counted as 60): 415.2 J/(mol K)
Rotational constants (GHz): 2.072, 1.015, 0.799

29
C[C@@H]1CCCC[C@@H]1N(C)C C9H19N
C 1.463 -0.868 -1.242
C 1.120 0.270 -0.285
C 1.921 0.180 1.018
C 1.490 -0.986 1.897
C 0.003 -0.877 2.198
C -0.826 -0.802 0.919
C -0.387 0.356 0.021
N -1.181 0.409 -1.212
C -2.608 0.486 -0.940
C -0.809 1.552 -2.032
H 1.199 -1.841 -0.831
H 2.535 -0.873 -1.444
H 0.929 -0.762 -2.184
H 1.418 1.205 -0.763
H 1.788 1.109 1.581
H 2.984 0.108 0.776
H 2.068 -0.991 2.822
H 1.693 -1.933 1.392
H -0.174 0.027 2.790
H -0.333 -1.720 2.804
H -0.744 -1.738 0.360
H -1.873 -0.686 1.192
H -0.547 1.293 0.592
H -2.863 1.323 -0.270
H -2.973 -0.436 -0.498
H -3.137 0.633 -1.880
H -0.902 2.505 -1.486
H 0.212 1.461 -2.392
H -1.464 1.593 -2.901